Geometry, computed (gas phase, Å, at the energy minimum)

43
C13H26N2OSi
C -1.79 -2.82 -0.42
H 0.82 4.42 1.96
H -0.11 4.04 0.51
C 1.96 0.08 -0.86
H 3.43 4.14 0.31
H 0.38 1.53 -1.00
H 1.87 1.13 2.95
C 3.00 3.30 -0.23
H -0.34 3.09 1.98
H 3.81 2.64 -0.53
H -1.92 0.62 1.51
H 2.61 0.65 -1.53
H -4.07 -2.67 -3.07
H 2.04 -1.76 -2.01
Si 1.73 2.42 0.82
C 2.58 1.66 2.31
H 0.73 -0.68 -2.48
H -1.17 -0.27 -1.01
C -0.67 -0.74 -0.15
N -0.07 0.33 0.63
C -2.96 -0.89 0.92
C 0.40 3.60 1.37
H -0.16 -3.64 -1.41
C -3.12 -2.65 -2.55
C 0.32 -1.75 -0.69
H 2.60 -0.35 -0.08
H -3.68 -1.55 1.40
H 3.04 2.44 2.92
H -1.79 -3.75 0.17
H 0.39 -0.07 1.44
H -3.43 -0.51 0.00
N -0.59 -2.73 -1.27
H 0.88 -2.15 0.17
C 0.94 1.03 -0.20
H 2.54 3.70 -1.14
H -2.22 -2.51 -3.13
C -3.06 -2.82 -1.23
C 1.29 -1.07 -1.63
H -1.23 -1.97 1.50
H 3.36 0.97 2.02
O -2.71 0.16 1.83
H -3.97 -2.97 -0.67
C -1.68 -1.62 0.57
SMILES: C=C[C@H]1N[C@H]2CC[C@H]([Si](C)(C)C)N[C@@H]2[C@H]1CO

43
C13H26N2OSi
C -4.10 0.70 -1.40
C -0.16 -1.77 2.11
N -2.27 -0.83 1.17
H 4.44 -1.96 -1.69
H 0.04 -2.25 0.00
H 2.01 -0.32 1.29
H -0.73 -2.67 2.32
H -2.39 3.26 0.09
C 3.81 -1.88 -0.80
C -1.46 2.69 0.23
Si 2.37 -0.73 -1.12
H 3.66 0.93 -2.42
H -2.06 1.94 2.13
H 0.69 1.27 -0.05
H 3.59 1.40 -0.72
C 1.33 -0.60 0.46
H -1.16 2.33 -0.75
H 0.52 -1.61 2.95
H -3.71 0.71 1.15
H -1.48 -0.36 3.04
C 1.31 -1.38 -2.51
H 4.43 -1.53 0.02
H 2.20 1.67 -1.77
H -2.06 0.20 -1.38
C -1.70 1.53 1.18
C -2.94 0.46 -0.80
H 0.43 -0.76 -2.64
H -1.95 -1.35 0.36
H 0.18 1.17 2.26
C -1.11 -0.58 2.03
C -0.46 0.69 1.49
C 0.67 -1.92 0.83
C 3.01 0.97 -1.54
H 3.47 -2.89 -0.55
O -0.41 3.54 0.67
H -4.98 0.95 -0.83
H -0.65 3.90 1.53
H -4.19 0.66 -2.48
H 1.87 -1.37 -3.45
H 1.42 -2.70 0.98
N 0.28 0.41 0.27
C -2.75 0.49 0.69
H 0.99 -2.40 -2.33
SMILES: C=C[C@H]1N[C@H]2CC[C@@H]([Si](C)(C)C)N[C@H]2[C@H]1CO

26
C9H14O3
C 2.95 0.68 -0.48
O 0.26 0.04 -1.55
C 4.26 0.55 0.24
H -1.86 -2.59 0.20
C -4.27 -0.50 -0.45
H 1.04 0.20 -2.09
H 4.28 -0.38 0.81
H 5.08 0.58 -0.47
H -0.73 1.30 1.35
H 0.49 1.92 -0.72
H -3.76 -1.42 1.37
H 1.66 -0.51 0.71
O 2.90 0.90 -1.68
H -1.68 1.08 -0.13
C -3.44 -1.15 0.36
C -2.03 -1.53 -0.01
O -0.45 -1.23 1.76
H -1.85 -1.32 -1.06
H 4.36 1.37 0.95
H -5.27 -0.24 -0.13
C 1.70 0.52 0.35
C 0.43 0.87 -0.41
H -3.98 -0.23 -1.45
C -0.83 0.71 0.44
H 1.79 1.14 1.25
C -1.05 -0.74 0.82
SMILES: C=CCC(=O)C[C@H](O)CC(C)=O

24
C8H12F2O2
H 1.64 -1.22 -1.78
H -1.83 -1.84 -0.76
H -3.46 -0.45 0.31
H 2.33 1.12 -0.31
F 0.51 0.86 2.39
F 2.66 1.24 2.27
H -2.27 0.79 0.70
C 1.48 1.39 1.60
H 1.19 -1.23 1.24
H 0.72 -2.40 -0.86
H -2.26 1.40 -1.39
C 1.69 -0.85 0.35
H 1.28 2.46 1.50
C -1.45 -0.97 -0.24
C 0.23 0.88 -0.49
H -0.57 -0.30 -2.08
C 0.98 -1.35 -0.91
C -2.56 0.06 -0.05
O -0.31 1.95 -0.63
H -1.12 -1.30 0.75
C 1.53 0.67 0.28
O -2.91 0.70 -1.26
H 2.73 -1.16 0.41
C -0.25 -0.45 -1.05
SMILES: O=C1[C@H](CCO)CC[C@@H]1C(F)F

37
C18H17NS
H 0.06 -1.63 4.38
C -3.48 0.86 -2.97
C 1.35 0.33 3.32
H 2.19 0.95 -1.68
C -3.34 1.57 -4.18
H -1.99 2.52 -5.53
H -2.47 0.04 -1.27
C -2.37 0.58 -2.20
H -1.04 -3.23 1.34
H 0.42 0.76 3.70
C 0.94 -1.92 3.80
C -0.09 -0.56 0.46
C 1.32 1.16 -2.28
C -1.08 1.00 -2.61
H -4.45 0.53 -2.65
C -2.11 1.98 -4.60
C 0.34 2.13 -4.26
H 1.99 -1.28 2.08
C 0.09 0.73 -1.84
N 2.26 -0.09 4.42
C 1.08 -0.99 2.62
C -0.11 -1.27 1.73
S 0.65 -3.55 3.07
H -4.22 1.78 -4.78
H -1.03 -1.02 2.27
H 1.84 1.06 2.68
C -0.02 0.03 -0.60
C -0.95 1.71 -3.83
C 1.44 1.86 -3.50
H 2.13 -1.82 5.65
H 0.60 -3.05 0.70
H 0.43 2.67 -5.19
C 2.18 -1.56 4.60
H 2.42 2.19 -3.82
C -0.06 -2.81 1.53
H 2.02 0.38 5.28
H 3.06 -2.04 4.16
SMILES: C(#C[C@H]1CS[C@H]2CNC[C@H]12)c1cccc2ccccc12